Enthalpies of isomers (computed, isolated molecules, 298.15 K, ±1.1 kJ/mol)

**C14H25ClN2O4S**

isomer: enthalpy above the lowest of these (kJ/mol)
CO[C@@H]1[C@H]2[C@@H](OC3CCCC3)CN[C@@]2(Cl)CC[C@H]1S(N)(=O)=O: 2.9
CO[C@@H]1[C@@H]2[C@H](OC3CCCC3)CN[C@@]2(Cl)CC[C@@H]1S(N)(=O)=O: 18.4
CO[C@@H]1[C@@H]2[C@H](OC3CCCC3)CN[C@]2(Cl)CC[C@H]1S(N)(=O)=O: 0.0
CO[C@@H]1[C@@H]2[C@H](OC3CCCC3)CN[C@]2(Cl)CC[C@@H]1S(N)(=O)=O: 8.7

**C11H12O2**

OC/C=C/C=C/C=C\c1ccco1: 6.9
OC/C=C/C=C\C=C/c1ccco1: 15.1
OC/C=C/C=C/C=C/c1ccco1: 0.0
OC/C=C/C=C\C=C\c1ccco1: 5.8

**C8H13ClO**

Cl[C@@H]1CCC[C@@H](C2CC2)O1: 0.0
Cl[C@@H]1CCC[C@H](C2CC2)O1: 12.3

**C12H18ClN3O3S**

CC(C)(C)[C@@H]1CCC[C@H]([N+](=O)[O-])[C@@H]1Oc1snnc1Cl: 0.7
CC(C)(C)[C@@H]1CCC[C@H]([N+](=O)[O-])[C@H]1Oc1snnc1Cl: 6.0
CC(C)(C)[C@@H]1CCC[C@@H]([N+](=O)[O-])[C@@H]1Oc1snnc1Cl: 0.0
CC(C)(C)[C@@H]1CCC[C@@H]([N+](=O)[O-])[C@H]1Oc1snnc1Cl: 13.5